Enthalpies of isomers of C7H5N5O (computed, isolated molecules, 298.15 K, machine-learned potential, ±0.01 eV)

isomer: relative enthalpy (eV)
c1ccc(/N=N/c2nnno2)cc1: 0.000
c1ccc(/N=N\c2nnno2)cc1: 0.404